Calculated positions (Å), relaxed molecules. Atoms in the order of the SMILES, hydrogens last

## NCC[C@@H](O)[C@@H](O)CCO

C4 [C@@H]: H17, O5, C6 clockwise seen from C3
C6 [C@@H]: H19, O7, C8 clockwise seen from C4

atom	x (Å)	y (Å)	z (Å)
N1	-2.074	2.455	0.995
C2	-2.351	1.012	0.968
C3	-1.330	0.279	0.108
C4	0.104	0.768	0.330
O5	0.340	1.109	1.690
C6	1.153	-0.283	0.004
O7	1.047	-1.363	0.930
C8	1.054	-0.845	-1.399
C9	2.152	-1.856	-1.703
O10	1.957	-3.091	-1.043
H11	-2.133	2.843	0.062
H12	-2.768	2.936	1.550
H13	-2.279	0.653	1.994
H14	-3.357	0.775	0.611
H15	-1.577	0.398	-0.949
H16	-1.391	-0.787	0.335
H17	0.296	1.642	-0.300
H18	-0.253	1.851	1.869
H19	2.133	0.194	0.129
H20	1.010	-0.965	1.806
H21	0.087	-1.327	-1.546
H22	1.129	-0.013	-2.104
H23	3.126	-1.424	-1.442
H24	2.165	-2.079	-2.769
H25	1.760	-2.882	-0.124

## C=C(CO/C=C\CF)NC(C)=O

C5=C6 Z: O4 and C7 on the same side

atom	x (Å)	y (Å)	z (Å)
C1	-2.351	-0.837	1.782
C2	-1.296	-0.308	1.154
C3	-1.156	1.174	0.985
O4	-0.726	1.432	-0.354
C5	0.072	2.513	-0.522
C6	0.977	2.528	-1.502
C7	1.183	1.330	-2.364
F8	1.726	0.276	-1.602
N9	-0.190	-1.000	0.650
C10	0.089	-2.334	0.805
C11	1.343	-2.794	0.105
O12	-0.597	-3.088	1.468
H13	-3.134	-0.170	2.113
H14	-2.428	-1.891	1.981
H15	-2.106	1.669	1.180
H16	-0.399	1.553	1.677
H17	-0.075	3.339	0.164
H18	1.587	3.408	-1.637
H19	1.883	1.524	-3.171
H20	0.246	0.955	-2.768
H21	0.395	-0.483	0.011
H22	2.090	-3.030	0.861
H23	1.118	-3.710	-0.435
H24	1.749	-2.053	-0.579

## C[S@@](=O)[C@H]1C=C([SiH3])C1

atom	x (Å)	y (Å)	z (Å)
C1	-0.883	-2.222	1.801
S2	0.101	-0.727	1.956
O3	1.320	-1.100	2.712
C4	0.575	-0.634	0.217
C5	-0.509	-0.177	-0.725
C6	0.071	1.008	-1.010
Si7	-0.420	2.431	-2.092
C8	1.274	0.718	-0.113
H9	-1.724	-2.040	1.133
H10	-0.243	-3.020	1.426
H11	-1.244	-2.469	2.795
H12	1.131	-1.544	-0.017
H13	-1.429	-0.643	-1.053
H14	-1.751	2.157	-2.664
H15	-0.463	3.672	-1.295
H16	0.563	2.605	-3.178
H17	2.224	0.606	-0.632
H18	1.407	1.383	0.740